Distorted molecules: calculated positions (Å) and forces (eV/Å, ±0.009); atoms in the order of the SMILES, hydrogens last

COC[C@H]1COC(=O)[C@H]1c1ccco1:

Energy above the relaxed shape: 0.26 eV

C1: at (1.53, 3.09, 0.48); force (-1.25, -0.13, 0.08)
O2: at (1.61, 1.77, 0.98); force (0.38, 0.54, -0.17)
C3: at (0.65, 0.95, 0.40); force (-1.22, -0.58, -0.91)
C4: at (0.83, -0.45, 0.98); force (-1.72, 0.81, -0.31)
C5: at (0.54, -0.46, 2.47); force (-0.94, -1.07, -0.93)
O6: at (-0.90, -0.58, 2.58); force (0.18, -0.21, -0.34)
C7: at (-1.39, -1.14, 1.45); force (-0.51, -0.25, 0.24)
O8: at (-2.56, -1.39, 1.30); force (0.16, 0.16, 0.15)
C9: at (-0.28, -1.41, 0.46); force (0.88, -0.49, 1.04)
C10: at (-0.70, -1.31, -0.92); force (-0.36, 0.76, -1.93)
C11: at (-1.83, -0.90, -1.59); force (0.43, -0.74, 0.23)
C12: at (-1.52, -0.97, -2.99); force (0.76, 0.18, 1.29)
C13: at (-0.20, -1.30, -3.08); force (-0.83, -0.23, -0.22)
O14: at (0.29, -1.55, -1.85); force (0.51, 0.02, 0.61)
H15: at (2.29, 3.67, 0.95); force (0.61, 0.29, 0.35)
H16: at (1.64, 3.13, -0.60); force (0.05, -0.11, -0.06)
H17: at (0.54, 3.52, 0.75); force (0.47, -0.15, -0.20)
H18: at (-0.40, 1.32, 0.59); force (0.70, -0.10, 0.08)
H19: at (0.71, 0.90, -0.73); force (0.24, 0.12, 0.95)
H20: at (1.80, -0.75, 0.74); force (1.47, -0.71, -0.24)
H21: at (0.99, -1.29, 2.98); force (0.21, -0.41, 0.22)
H22: at (0.79, 0.44, 2.94); force (0.57, 1.56, 0.84)
H23: at (0.08, -2.45, 0.64); force (-0.20, 0.38, 0.12)
H24: at (-2.77, -0.72, -1.12); force (-0.08, 0.14, -0.04)
H25: at (-2.19, -0.75, -3.77); force (-0.59, 0.24, -0.96)
H26: at (0.45, -1.47, -3.92); force (0.09, -0.02, 0.11)

C=C[C@@H]1CC[C@@H](CF)CC1:

Energy above the relaxed shape: 0.29 eV

C1: at (2.93, -2.21, 0.77); force (0.04, -0.35, 0.90)
C2: at (1.90, -1.47, 1.17); force (1.02, 0.07, 1.06)
C3: at (1.00, -0.74, 0.26); force (-1.08, -0.17, -1.47)
C4: at (1.05, 0.77, 0.43); force (-0.86, 0.30, 1.17)
C5: at (0.06, 1.52, -0.44); force (0.36, 0.74, 0.23)
C6: at (-1.36, 1.07, -0.21); force (0.05, -1.37, -1.53)
C7: at (-2.29, 1.79, -1.17); force (0.00, -0.01, -0.52)
F8: at (-3.62, 1.43, -0.95); force (0.09, -0.18, 0.01)
C9: at (-1.43, -0.47, -0.43); force (-0.36, 0.20, -1.93)
C10: at (-0.44, -1.22, 0.43); force (-0.48, 0.50, 1.28)
H11: at (3.58, -2.72, 1.50); force (-0.38, 0.35, -0.53)
H12: at (3.13, -2.36, -0.27); force (0.12, -0.04, -0.26)
H13: at (1.75, -1.30, 2.27); force (-0.07, -0.18, -0.96)
H14: at (1.25, -0.96, -0.81); force (0.19, 0.09, 0.76)
H15: at (0.81, 1.04, 1.48); force (0.10, -0.32, -0.07)
H16: at (2.04, 1.11, 0.28); force (1.17, 0.47, -0.32)
H17: at (0.13, 2.61, -0.27); force (0.12, -0.24, 0.20)
H18: at (0.39, 1.40, -1.46); force (-0.29, -0.25, -0.71)
H19: at (-1.66, 1.26, 0.79); force (-0.24, 0.39, 0.93)
H20: at (-2.25, 2.87, -0.99); force (0.14, 0.05, -0.17)
H21: at (-2.05, 1.56, -2.24); force (-0.12, 0.20, 0.99)
H22: at (-2.47, -0.82, -0.28); force (0.54, 0.08, 0.09)
H23: at (-1.20, -0.67, -1.54); force (-0.26, 0.28, 1.46)
H24: at (-0.72, -1.04, 1.49); force (0.18, -0.18, -0.45)
H25: at (-0.51, -2.28, 0.28); force (0.01, -0.43, -0.16)